Effects of one substituent (computed, isolated molecules, 298.15 K, from a machine-learned potential, ±0.02 eV)

Bond dissociation enthalpy:

substituent	molecule	product	bond dissociation enthalpy (eV)
carbamoyl	CON1CCN(C(N)=O)CC1	CON1[CH]CN(C(N)=O)CC1 + [H]	4.152
acetyl	CON1CCN(C(C)=O)CC1	CON1[CH]CN(C(C)=O)CC1 + [H]	4.156
fluoro	CON1CCN(F)CC1	CON1[CH]CN(F)CC1 + [H]	4.168
cyclopropyl	CON1CCN(C2CC2)CC1	CON1[CH]CN(C2CC2)CC1 + [H]	4.175
dimethylamino	CON1CCN(N(C)C)CC1	CON1[CH]CN(N(C)C)CC1 + [H]	4.185

substituent	molecule	product	bond dissociation enthalpy (eV)
methylsulfonyl	C=CC(CN)CS(C)(=O)=O	C=CC(C[NH])CS(C)(=O)=O + [H]	4.296
4-nitrophenyl	C=CC(CN)Cc1ccc([N+](=O)[O-])cc1	C=CC(C[NH])Cc1ccc([N+](=O)[O-])cc1 + [H]	4.311
H	C=CC(C)CN	C=CC(C)C[NH] + [H]	4.352
carbamoyl	C=CC(CN)CC(N)=O	C=CC(C[NH])CC(N)=O + [H]	4.360
allyl	C=CCCC(C=C)CN	C=CCCC(C=C)C[NH] + [H]	4.364

Proton affinity:

substituent	molecule	product	proton affinity (eV)
trifluoromethyl	FC(F)(F)c1cncc(Cl)c1	FC(F)(F)c1c[nH+]cc(Cl)c1	9.039
chloro	Clc1cncc(Cl)c1	Clc1c[nH+]cc(Cl)c1	9.177
acetyl	CC(=O)c1cncc(Cl)c1	CC(=O)c1c[nH+]cc(Cl)c1	9.301
benzyl	Clc1cncc(Cc2ccccc2)c1	Clc1c[nH+]cc(Cc2ccccc2)c1	9.670
dimethylamino	CN(C)c1cncc(Cl)c1	CN(C)c1c[nH+]cc(Cl)c1	9.876